Calculated proton affinities (isolated molecules, 298.15 K, ±2 kJ/mol)

O=Cc1ccc2ccc(F)cc2n1:

ion formed: atom; proton affinity (kJ/mol)
O=Cc1ccc2ccc(F)cc2[nH+]1: N; 921.3
[OH+]=Cc1ccc2ccc(F)cc2n1: O; 843.2

O=Cc1ccc2ccc(O)nc2c1:

O=Cc1ccc2ccc(O)[nH+]c2c1: N; 912.9
Oc1ccc2ccc(C=[OH+])cc2n1: O; 847.7
O=Cc1ccc2ccc([OH2+])nc2c1: O; 726.6

O=Cc1ccc2ccc(S)nc2c1:

O=Cc1ccc2ccc(S)[nH+]c2c1: N; 921.1
[OH+]=Cc1ccc2ccc(S)nc2c1: O; 845.7
O=Cc1ccc2ccc([SH2+])nc2c1: S; 771.3

O=Cc1ccc2ccc([N+](=O)[O-])cc2n1:

O=Cc1ccc2ccc([N+](=O)[O-])cc2[nH+]1: N; 891.8
O=[N+]([O-])c1ccc2ccc(C=[OH+])nc2c1: O; 819.2

O=Cc1ccc2ccc([N+](=O)[O-])nc2c1:

O=Cc1ccc2ccc([N+](=O)[O-])[nH+]c2c1: N; 876.6
O=[N+]([O-])c1ccc2ccc(C=[OH+])cc2n1: O; 811.2

O=Cc1ccc2ccccc2n1:

O=Cc1ccc2ccccc2[nH+]1: N; 932.5
[OH+]=Cc1ccc2ccccc2n1: O; 854.0

O=[N+]([O-])c1ccc2ccc(Br)cc2n1:

O=[N+]([O-])c1ccc2ccc(Br)cc2[nH+]1: N; 889.1

O=[N+]([O-])c1ccc2ccc(C3CC3)nc2c1:

O=[N+]([O-])c1ccc2ccc(C3CC3)[nH+]c2c1: N; 933.6